Computed conformers of C#CCC(=O)SCOC (isolated molecules, atoms numbered as in the SMILES, hydrogens last, machine-learned potential, ±0.4 kJ/mol)

conformer: shape | relative energy (kJ/mol)
1: C2-C3-C4-O5 171°; C3-C4-S6-C7 -177°; C4-S6-C7-O8 -102°; S6-C7-O8-C9 72° | 0.00
2: C2-C3-C4-O5 95°; C3-C4-S6-C7 174°; C4-S6-C7-O8 -99°; S6-C7-O8-C9 71° | 1.73
3: C2-C3-C4-O5 -117°; C3-C4-S6-C7 180°; C4-S6-C7-O8 101°; S6-C7-O8-C9 -71° | 2.05
4: C2-C3-C4-O5 90°; C3-C4-S6-C7 177°; C4-S6-C7-O8 101°; S6-C7-O8-C9 -73° | 3.22